Bond dissociation enthalpy by substituent (calculated, isolated molecules, 298.15 K, from a machine-learned potential, ±0.5 kcal/mol):

substituent	molecule	product	bond dissociation enthalpy (kcal/mol)
dimethylamino	CC(=O)COC(=O)OCN(C)C	CC(=O)[CH]OC(=O)OCN(C)C + [H]	89.3
methyl	CCOC(=O)OCC(C)=O	CCOC(=O)O[CH]C(C)=O + [H]	89.6
2-thienyl	CC(=O)COC(=O)OCc1cccs1	CC(=O)[CH]OC(=O)OCc1cccs1 + [H]	89.6
H	COC(=O)OCC(C)=O	COC(=O)O[CH]C(C)=O + [H]	89.6
ethyl	CCCOC(=O)OCC(C)=O	CCCOC(=O)O[CH]C(C)=O + [H]	89.8
phenyl	CC(=O)COC(=O)OCc1ccccc1	CC(=O)[CH]OC(=O)OCc1ccccc1 + [H]	90.2
trimethylsilyl	CC(=O)COC(=O)OC[Si](C)(C)C	CC(=O)[CH]OC(=O)OC[Si](C)(C)C + [H]	90.2
bromo	CC(=O)COC(=O)OCBr	CC(=O)[CH]OC(=O)OCBr + [H]	92.5

substituent	molecule	product	bond dissociation enthalpy (kcal/mol)
cyclopropyl	O=C(NCCO)NCC1CC1	O=[C]NCCO + [NH]CC1CC1	93.9
carbamoyl	NC(=O)CNC(=O)NCCO	[NH]CC(N)=O + O=[C]NCCO	94.0
methoxycarbonyl	COC(=O)CNC(=O)NCCO	COC(=O)C[NH] + O=[C]NCCO	94.2
ethynyl	C#CCNC(=O)NCCO	C#CC[NH] + O=[C]NCCO	94.5
H	CNC(=O)NCCO	C[NH] + O=[C]NCCO	94.6
carboxy	O=C(O)CNC(=O)NCCO	[NH]CC(=O)O + O=[C]NCCO	94.8
mercapto	O=C(NCS)NCCO	O=[C]NCCO + [NH]CS	94.8
methyl	CCNC(=O)NCCO	CC[NH] + O=[C]NCCO	94.9
fluoro	O=C(NCF)NCCO	O=[C]NCCO + [NH]CF	94.9
cyano	N#CCNC(=O)NCCO	N#CC[NH] + O=[C]NCCO	95.2
vinyl	C=CCNC(=O)NCCO	C=CC[NH] + O=[C]NCCO	95.3
trifluoromethyl	O=C(NCCO)NCC(F)(F)F	O=[C]NCCO + [NH]CC(F)(F)F	95.5
phenyl	O=C(NCCO)NCc1ccccc1	O=[C]NCCO + [NH]Cc1ccccc1	95.6
amino	NCNC(=O)NCCO	[NH]CN + O=[C]NCCO	95.7
hydroxy	O=C(NCO)NCCO	O=[C]NCCO + [NH]CO	96.8
acetoxy	CC(=O)OCNC(=O)NCCO	CC(=O)OC[NH] + O=[C]NCCO	96.9
nitro	O=C(NCCO)NC[N+](=O)[O-]	O=[C]NCCO + [NH]C[N+](=O)[O-]	97.0
dimethylamino	CN(C)CNC(=O)NCCO	CN(C)C[NH] + O=[C]NCCO	97.8
aminomethyl	NCCNC(=O)NCCO	[NH]CCN + O=[C]NCCO	98.2
acetamido	CC(=O)NCNC(=O)NCCO	CC(=O)NC[NH] + O=[C]NCCO	98.7